## Electron affinities of radicals, calculated (isolated molecules, 298.15 K, from a machine-learned potential, ±1.8 kJ/mol)

radical: anion; electron affinity (kJ/mol)
- [S]CC=CCCl: [S-]CC=CCCl; 228